Calculated reaction enthalpies from bond strengths (isolated molecules, 298.15 K, bond dissociation enthalpies in kJ/mol, machine-learned potential, ±2 kJ/mol)

O=C=CC1CCC1 + CCl (chloromethane) → C (methane) + O=C=CC1CCC1Cl: ΔH -34.4 kJ/mol
  broken: H-C in O=C=CC1CCC1 421.8, C-Cl in CCl (chloromethane) 349.7
  formed: H-C in C (methane) 438.0, C-Cl in O=C=CC1CCC1Cl 367.9